**Isomers, computed (isolated molecules, 298.15 K)**

C13H15NO (±0.2 kcal/mol)

isomer	enthalpy above the lowest of these (kcal/mol)
CC(=O)[C@H]1C[C@H]1/C=C\c1ccc(N)cc1	2.9
CC(=O)[C@H]1C[C@@H]1/C=C/c1ccc(N)cc1	0.0
CC(=O)[C@H]1C[C@@H]1/C=C\c1ccc(N)cc1	1.1
CC(=O)[C@H]1C[C@H]1/C=C/c1ccc(N)cc1	0.9

C11H13N (±0.5 kcal/mol)

isomer	enthalpy above the lowest of these (kcal/mol)
Cc1ccc(C(C)C)c(C#N)c1	0.0
N/C(=C\c1ccccc1)C1CC1	28.7
C#Cc1cccc(CN(C)C)c1	52.1

C6H7F3O (±0.2 kcal/mol)

isomer	enthalpy above the lowest of these (kcal/mol)
CC(=O)/C=C/CC(F)(F)F	0.0
CC(=O)/C=C\CC(F)(F)F	0.8